Tautomers, calculated (gas phase, 298.15 K, ±1.4 kJ/mol)

{"tautomer_a": "OCC=CC(O)=S", "tautomer_b": "O=C(S)C=CCO", "delta_h_a_to_b_kj_per_mol": -12.3, "delta_g_a_to_b_kj_per_mol": -14.7}